Bonds broken and formed (calculated, isolated molecules, 298.15 K, bond dissociation enthalpies in kJ/mol, machine-learned potential, ±1.9 kJ/mol)

NC(=O)C=CCC(=O)O + BrBr → O=C(O)Br + NC(=O)C=CCBr
Broken: C-C in NC(=O)C=CCC(=O)O 322.4, Br-Br in BrBr 192.5
Formed: C-Br in O=C(O)Br 287.7, C-Br in NC(=O)C=CCBr 224.3
ΔH = 514.9 - 512.0 = 2.9 kJ/mol

NC(=O)C=CCF + F → FC=CCF + NC=O
Broken: C-C in NC(=O)C=CCF 420.7, F-H in F 570.3
Formed: C-F in FC=CCF 519.0, C-H in NC=O 392.6
ΔH = 991.0 - 911.6 = 79.4 kJ/mol

NC=CC(=O)O + Br → NC=CBr + O=CO
Broken: C-C in NC=CC(=O)O 480.6, Br-H in Br 364.7
Formed: C-Br in NC=CBr 351.5, C-H in O=CO 411.6
ΔH = 845.3 - 763.1 = 82.2 kJ/mol

NC=CC(F)(F)F + F → FF + NC=CC(F)F
Broken: F-C in NC=CC(F)(F)F 491.6, F-H in F 570.3
Formed: F-F in FF 160.4, C-H in NC=CC(F)F 383.7
ΔH = 1061.9 - 544.1 = 517.8 kJ/mol

NC=CC1CO1 + O → NC(O)=CC1CO1 + [H][H]
Broken: C-H in NC=CC1CO1 453.3, O-H in O 496.4
Formed: C-O in NC(O)=CC1CO1 473.7, H-H in [H][H] 435.4
ΔH = 949.7 - 909.1 = 40.6 kJ/mol